Distorted molecules: computed positions (Å) and forces (eV/Å, ±0.009); atoms in the order of the SMILES, hydrogens last

# C[C@@H]1C[C@@H]1c1ccc(Cl)cc1

Energy above the relaxed shape: 8.924 eV

atom x y z Fx Fy Fz
C1 1.113 0.506 -2.000 5.731 -6.628 -6.131
C2 -0.188 0.963 -2.119 -4.488 3.776 4.790
C3 -0.340 2.361 -1.011 -0.135 -14.562 -0.818
C4 -1.085 0.839 -0.711 3.129 2.618 -2.043
C5 -0.480 -0.094 0.432 -3.421 3.568 -5.078
C6 0.032 0.506 1.545 1.167 -10.323 1.224
C7 0.574 -0.306 2.607 -3.851 -3.490 -6.439
C8 0.348 -1.795 2.413 -0.930 3.239 -0.530
Cl9 1.018 -2.656 3.832 -0.808 -0.290 -1.413
C10 -0.493 -2.274 1.234 3.145 -1.872 0.329
C11 -0.793 -1.364 0.083 1.706 -3.659 6.319
H12 1.680 0.090 -1.209 -0.308 0.731 1.879
H13 1.049 -0.801 -2.509 -0.098 2.713 1.109
H14 2.027 0.652 -2.845 -2.707 0.854 1.986
H15 -0.804 0.987 -3.025 0.734 0.042 0.361
H16 -0.951 2.909 -1.320 -8.500 9.186 -4.142
H17 0.488 2.369 -0.589 7.051 1.244 3.743
H18 -2.176 0.876 -0.960 1.092 -0.310 0.682
H19 0.058 1.432 1.602 0.262 8.386 0.491
H20 0.846 0.349 3.302 1.900 1.050 3.984
H21 -0.481 -3.493 1.055 -0.394 3.321 0.742
H22 -1.326 -1.828 -0.701 -0.276 0.409 -1.044

# OB(O)[SiH2]Cc1cccs1

Energy above the relaxed shape: 0.681 eV

atom x y z Fx Fy Fz
O1 -1.481 -3.156 -1.202 0.007 -0.016 0.008
B2 -0.950 -1.977 -0.767 -0.001 -0.016 0.001
O3 -1.300 -0.890 -1.498 0.001 -0.007 -0.009
Si4 0.268 -1.872 0.864 -0.023 -0.006 0.011
C5 1.439 -0.385 0.755 -0.030 0.007 0.062
C6 0.695 0.877 0.454 -0.305 0.378 0.115
C7 0.692 1.600 -0.711 -0.437 0.428 0.235
C8 -0.183 2.724 -0.673 -1.646 0.981 1.947
C9 -0.917 2.926 0.557 7.473 -7.444 -3.987
S10 -0.391 1.577 1.597 -0.609 0.878 -0.112
H11 -1.202 -3.913 -0.689 -0.008 0.018 -0.007
H12 -0.907 -0.071 -1.183 -0.010 0.022 0.002
H13 -0.535 -1.722 2.100 0.009 -0.004 -0.003
H14 1.070 -3.113 1.013 0.005 0.010 -0.004
H15 2.001 -0.297 1.686 -0.011 0.001 -0.002
H16 2.164 -0.560 -0.042 -0.009 0.018 -0.011
H17 1.308 1.340 -1.559 -0.028 0.059 -0.038
H18 -0.316 3.415 -1.490 0.084 -0.029 -0.146
H19 -1.541 3.586 0.828 -4.462 4.723 1.938

# C/N=C(\CF)c1ccc(Cl)cc1

Energy above the relaxed shape: 4.098 eV

atom x y z Fx Fy Fz
C1 1.953 2.457 -0.935 -6.221 0.370 -5.142
N2 1.275 1.239 -0.718 6.551 -1.249 -3.774
C3 0.275 1.015 -0.112 -2.950 0.025 3.874
C4 -0.420 2.166 0.615 -2.831 -0.654 -0.496
F5 -1.743 2.163 -0.123 1.755 0.892 1.058
C6 -0.107 -0.417 0.075 -5.946 1.983 1.808
C7 0.685 -1.440 -0.157 3.746 -2.620 -4.137
C8 0.263 -2.846 -0.186 -5.381 8.256 5.881
C9 -0.946 -3.098 0.455 -2.062 1.720 -1.695
Cl10 -1.750 -4.678 0.427 0.818 0.430 0.155
C11 -1.930 -2.003 0.679 5.480 2.340 -0.981
C12 -1.558 -0.625 0.508 4.713 -4.684 -0.541
H13 1.079 3.159 -0.944 1.282 0.626 -0.325
H14 2.563 2.748 -0.255 4.137 1.386 4.563
H15 2.388 2.533 -1.942 0.057 -0.437 0.503
H16 0.083 3.188 0.503 -1.085 -1.726 0.324
H17 -0.750 1.890 1.654 0.751 0.617 -0.893
H18 1.654 -1.115 -0.828 -2.077 -1.068 2.148
H19 0.720 -3.490 -0.654 5.027 -6.554 -4.273
H20 -2.778 -2.270 1.118 -3.668 -0.977 1.494
H21 -1.960 0.253 0.852 -2.097 1.322 0.449

# O=C(O)[C@@H]1CC[C@@H](CO)C1=O

Energy above the relaxed shape: 1.113 eV

atom x y z Fx Fy Fz
O1 -2.224 2.139 1.771 -0.041 -0.012 -0.007
C2 -1.076 1.958 1.485 0.181 0.053 0.020
O3 -0.072 2.473 2.204 -0.011 0.031 0.066
C4 -0.660 1.166 0.257 -0.183 0.763 0.647
C5 -1.713 0.225 -0.317 0.099 1.802 0.741
C6 -0.776 -0.619 -1.062 -4.565 -7.479 -2.009
C7 0.348 -1.043 -0.232 1.515 0.950 0.951
C8 1.596 -1.537 -0.948 0.048 0.004 -0.080
O9 2.639 -1.855 -0.056 -0.066 0.009 0.014
C10 0.570 0.291 0.442 0.760 0.115 0.766
O11 1.583 0.640 1.020 -0.017 0.164 0.014
H12 0.772 2.097 1.898 0.003 -0.005 -0.012
H13 -0.365 1.908 -0.496 -0.037 -0.008 -0.007
H14 -2.449 0.742 -0.925 0.065 -0.039 -0.033
H15 -2.245 -0.258 0.504 0.173 -0.232 -0.148
H16 -0.578 -0.377 -2.062 0.738 1.123 -1.161
H17 -1.435 -1.717 -1.308 1.660 2.733 0.407
H18 0.108 -1.752 0.569 -0.300 0.023 -0.201
H19 1.364 -2.448 -1.497 -0.011 0.004 0.006
H20 1.913 -0.783 -1.680 -0.006 -0.002 0.023
H21 2.810 -1.070 0.474 -0.002 0.003 0.003